**Calculated proton affinities (isolated molecules, 298.15 K, ±0.4 kcal/mol)**

C=CC=CC(=O)O:

ion formed: atom | proton affinity (kcal/mol)
- C=CC=CC(O)=[OH+]: O | 199.1

C=CC=CC(C)=O:

- C=CC=CC(C)=[OH+]: O | 207.3